# Vibrations (calculated, gas phase, harmonic)

## O=S(=O)(c1cc2c(nn1)CCS2)c1cn[nH]n1, C8H7N5O2S2

Harmonic vibrations (cm^-1): 20, 34, 44, 92, 141, 151, 165, 168, 245, 253, 306, 344, 354, 393, 414, 463, 492, 509, 572, 577, 589, 645, 676, 693, 710, 728, 739, 770, 852, 891, 893, 920, 984, 998, 1009, 1014, 1077, 1101, 1132, 1150, 1167, 1190, 1209, 1219, 1242, 1252, 1300, 1324, 1336, 1363, 1396, 1404, 1427, 1450, 1474, 1496, 1532, 1563, 1590, 3049, 3079, 3126, 3150, 3219, 3300, 3667
Zero-point energy: 430 kJ/mol
Entropy at 298.15 K (vibrations below 60 cm^-1 counted as 60): 501.1 J/(mol K)
Rotational constants (GHz): 0.901, 0.220, 0.204

## O=S(=O)(c1cc2ccccc2[nH]1)c1ccno1, C11H8N2O3S

Harmonic vibrations (cm^-1): 32, 35, 48, 112, 119, 166, 221, 247, 280, 306, 331, 343, 401, 436, 448, 509, 542, 574, 582, 616, 620, 634, 671, 688, 751, 764, 807, 828, 832, 862, 905, 914, 915, 931, 957, 964, 984, 991, 1028, 1034, 1113, 1142, 1163, 1173, 1198, 1228, 1237, 1253, 1322, 1356, 1365, 1384, 1409, 1449, 1472, 1482, 1527, 1555, 1604, 1620, 1669, 3186, 3193, 3203, 3211, 3258, 3265, 3297, 3655
Zero-point energy: 469 kJ/mol
Entropy at 298.15 K (vibrations below 60 cm^-1 counted as 60): 486.4 J/(mol K)
Rotational constants (GHz): 0.896, 0.263, 0.246

## O=S(=O)(c1cc2ccccc2cn1)[C@H]1CCOC1, C13H13NO3S

Harmonic vibrations (cm^-1): 28, 39, 54, 78, 108, 154, 182, 206, 232, 238, 280, 307, 318, 379, 407, 438, 476, 506, 514, 538, 558, 616, 635, 660, 683, 692, 759, 766, 792, 796, 874, 876, 887, 924, 945, 951, 955, 963, 970, 984, 1008, 1026, 1036, 1077, 1089, 1094, 1134, 1157, 1160, 1184, 1208, 1217, 1245, 1263, 1283, 1289, 1294, 1306, 1333, 1345, 1366, 1374, 1383, 1409, 1420, 1463, 1473, 1488, 1514, 1527, 1534, 1615, 1625, 1671, 3028, 3032, 3074, 3122, 3128, 3137, 3146, 3157, 3182, 3187, 3200, 3205, 3211
Zero-point energy: 641 kJ/mol
Entropy at 298.15 K (vibrations below 60 cm^-1 counted as 60): 512.5 J/(mol K)
Rotational constants (GHz): 1.012, 0.201, 0.200

## O=S(=O)(c1cc[nH]c1)[C@H]1CC[C@@H](CSc2nnco2)C1, C12H15N3O3S2

Harmonic vibrations (cm^-1): 29, 37, 44, 56, 77, 85, 104, 131, 156, 164, 211, 235, 243, 255, 284, 309, 348, 358, 396, 408, 472, 485, 508, 558, 569, 583, 643, 648, 653, 660, 703, 729, 732, 743, 825, 844, 847, 851, 869, 897, 906, 936, 955, 958, 961, 967, 988, 1002, 1036, 1059, 1067, 1098, 1100, 1126, 1129, 1147, 1156, 1169, 1188, 1207, 1229, 1254, 1262, 1277, 1284, 1292, 1302, 1304, 1328, 1348, 1350, 1360, 1364, 1403, 1416, 1463, 1467, 1492, 1499, 1510, 1514, 1526, 1569, 1572, 3024, 3037, 3060, 3070, 3071, 3076, 3099, 3119, 3130, 3133, 3259, 3278, 3288, 3300, 3652
Zero-point energy: 717 kJ/mol
Entropy at 298.15 K (vibrations below 60 cm^-1 counted as 60): 576.6 J/(mol K)
Rotational constants (GHz): 0.435, 0.243, 0.200